**Computed electron affinities of radicals (isolated molecules, 298.15 K, ±0.03 eV)**

radical: anion; electron affinity (eV)
O=C(NC1C[N]C2CCCC2C1)c1ccccc1: O=C(NC1C[N-]C2CCCC2C1)c1ccccc1; 1.557
[CH2]S(=O)(=O)c1cc(OCc2ccc3ccc(C)nc3c2)[nH]n1: [CH2-]S(=O)(=O)c1cc(OCc2ccc3ccc(C)nc3c2)[nH]n1; 2.217
O=C([N]C1CNC2CCCC2C1)c1ccccc1: O=C([N-]C1CNC2CCCC2C1)c1ccccc1; 3.035
COCC1=N[N]C=N1: COCc1nc[n-]n1; 3.521
Cc1ccc2ccc(COC3=CC(S(C)(=O)=O)=N[N]3)cc2n1: Cc1ccc2ccc(COc3cc(S(C)(=O)=O)n[n-]3)cc2n1; 3.627